Heats of reaction, calculated (gas phase, 298.15 K, ±0.02 eV):

reaction: type, ΔH (eV), Gibbs energy of reaction (eV)
CC#CC(N)=O + C → C#CC(N)=O + CC: exchange of groups with methane, 0.365, 0.392
CC#CC(N)=O + [H][H] → CC=CC(N)=O: hydrogenation of the C#C bond to C=C, -1.880, -1.455
CC#CC(N)=O + O → CC#CC(=O)O + N: hydrolysis of the C(=O)-N bond, 0.117, 0.163
CC#CC(N)=O + ClCl → NC(=O)C#CCCl + Cl: chlorination of a saturated carbon, -1.007, -0.959